## Proton affinities of COCC(=O)Nc1nnco1, calculated (isolated molecules, 298.15 K, machine-learned potential, ±0.5 kcal/mol)

ion formed: atom, proton affinity (kcal/mol)
- COCC(=O)Nc1[nH+]nco1: N, 222.5
- COCC(=[OH+])Nc1nnco1: O, 211.6
- COCC(=O)Nc1n[nH+]co1: N, 211.0
- C[OH+]CC(=O)Nc1nnco1: O, 199.0